## Electron affinities of radicals, calculated (isolated molecules, 298.15 K, machine-learned potential, ±2 kJ/mol)

radical,anion,electron affinity (kJ/mol)
[CH2]S(=O)N1C=CC=CC1,[CH2-]S(=O)N1C=CC=CC1,213